**Computed conformers (gas phase, atoms numbered as in the SMILES, hydrogens last, ±0.004 eV)**

OCC[C@]12CCCC[C@@H]1O2:

conformer: shape | ΔE (eV)
1: H11-O1-C2-C3 -67°; O1-C2-C3-C4 67°; C2-C3-C4-C5 -172°; C3 on C4 axial; O10 on C4 equatorial; O10 on C9 equatorial; hydrogen bond O1-H···O10 2.05 Å | 0.000
2: H11-O1-C2-C3 39°; O1-C2-C3-C4 -73°; C2-C3-C4-C5 -92°; C3 on C4 axial; O10 on C4 equatorial; O10 on C9 equatorial; hydrogen bond O1-H···O10 2.01 Å | 0.007
3: H11-O1-C2-C3 70°; O1-C2-C3-C4 -68°; C2-C3-C4-C5 -155°; C3 on C4 axial; O10 on C4 equatorial; O10 on C9 equatorial; hydrogen bond O1-H···O10 2.09 Å | 0.024
4: H11-O1-C2-C3 67°; O1-C2-C3-C4 -180°; C2-C3-C4-C5 -86°; C3 on C4 axial; O10 on C4 equatorial; O10 on C9 equatorial | 0.075
5: H11-O1-C2-C3 176°; O1-C2-C3-C4 179°; C2-C3-C4-C5 -87°; C3 on C4 axial; O10 on C4 equatorial; O10 on C9 equatorial | 0.076

C=C(/C=C/C(F)(F)F)c1ccccc1:

1: C1-C2-C3-C4 180°; C3-C4-C5-F6 -121°; C1-C2-C9-C10 -91° | 0.000
2: C1-C2-C3-C4 41°; C3-C4-C5-F6 -121°; C1-C2-C9-C10 31° | 0.043

C=C(/C=C\C(F)(F)F)c1ccccc1:

1: C1-C2-C3-C4 -55°; C3-C4-C5-F6 -37°; C1-C2-C9-C10 149° | 0.000
2: C1-C2-C3-C4 146°; C3-C4-C5-F6 -145°; C1-C2-C9-C10 -42° | 0.046

C#C/C=N/OC(=O)CF:

1: C3-N4-O5-C6 180°; N4-O5-C6-O7 -180°; O5-C6-C8-F9 -180° | 0.000
2: C3-N4-O5-C6 -180°; N4-O5-C6-O7 0°; O5-C6-C8-F9 -1° | 0.040
3: C3-N4-O5-C6 179°; N4-O5-C6-O7 0°; O5-C6-C8-F9 180° | 0.050
4: C3-N4-O5-C6 175°; N4-O5-C6-O7 168°; O5-C6-C8-F9 -58° | 0.105

C#C/C=N\OC(=O)CF:

1: C3-N4-O5-C6 -180°; N4-O5-C6-O7 -180°; O5-C6-C8-F9 -180° | 0.000
2: C3-N4-O5-C6 -180°; N4-O5-C6-O7 0°; O5-C6-C8-F9 -180° | 0.021
3: C3-N4-O5-C6 -180°; N4-O5-C6-O7 0°; O5-C6-C8-F9 0° | 0.029
4: C3-N4-O5-C6 174°; N4-O5-C6-O7 167°; O5-C6-C8-F9 -57° | 0.101

C=CC/C=C/C=C/C=C\[C@H]1CO1:

1: C1-C2-C3-C4 -118°; C2-C3-C4-C5 -116°; C4-C5-C6-C7 180°; C6-C7-C8-C9 -178°; C8-C9-C10-C11 150° | 0.000
2: C1-C2-C3-C4 117°; C2-C3-C4-C5 -13°; C4-C5-C6-C7 180°; C6-C7-C8-C9 -179°; C8-C9-C10-C11 150° | 0.008
3: C1-C2-C3-C4 120°; C2-C3-C4-C5 -123°; C4-C5-C6-C7 179°; C6-C7-C8-C9 -180°; C8-C9-C10-C11 151° | 0.022
4: C1-C2-C3-C4 -116°; C2-C3-C4-C5 -113°; C4-C5-C6-C7 -178°; C6-C7-C8-C9 -177°; C8-C9-C10-C11 -81° | 0.052
5: C1-C2-C3-C4 119°; C2-C3-C4-C5 -11°; C4-C5-C6-C7 -180°; C6-C7-C8-C9 -179°; C8-C9-C10-C11 -78° | 0.062